## Conformers, computed (isolated molecules, atoms numbered as in the SMILES, hydrogens last, machine-learned potential, ±0.4 kJ/mol)

### C[S@](=O)/C=C\[C@H](O)CCl

| conformer | shape | relative energy (kJ/mol) |
| --- | --- | --- |
| 1 | C1-S2-C4-C5 99°; C4-C5-C6-O7 -42°; C5-C6-O7-H16 76°; C5-C6-C8-Cl9 -63°; hydrogen bond O7-H···O3 1.75 Å | 0.0 |
| 2 | C1-S2-C4-C5 135°; C4-C5-C6-O7 36°; C5-C6-O7-H16 -67°; C5-C6-C8-Cl9 -57°; hydrogen bond O7-H···O3 1.78 Å | 3.2 |
| 3 | C1-S2-C4-C5 87°; C4-C5-C6-O7 -25°; C5-C6-O7-H16 63°; C5-C6-C8-Cl9 58°; hydrogen bond O7-H···O3 1.71 Å | 3.9 |

### C[S@](=O)/C=C\[C@@H](O)CCl

| conformer | shape | relative energy (kJ/mol) |
| --- | --- | --- |
| 1 | C1-S2-C4-C5 93°; C4-C5-C6-O7 -33°; C5-C6-O7-H16 67°; C5-C6-C8-Cl9 58°; hydrogen bond O7-H···O3 1.73 Å | 0.0 |
| 2 | C1-S2-C4-C5 93°; C4-C5-C6-O7 -35°; C5-C6-O7-H16 71°; C5-C6-C8-Cl9 168°; hydrogen bond O7-H···O3 1.77 Å | 6.5 |
| 3 | C1-S2-C4-C5 129°; C4-C5-C6-O7 45°; C5-C6-O7-H16 -75°; C5-C6-C8-Cl9 63°; hydrogen bond O7-H···O3 1.80 Å | 6.8 |
| 4 | C1-S2-C4-C5 91°; C4-C5-C6-O7 78°; C5-C6-O7-H16 -74°; C5-C6-C8-Cl9 61°; hydrogen bond O7-H···O3 1.90 Å | 6.9 |